Effects of one substituent, calculated (gas phase, 298.15 K, ±0.6 kcal/mol)

Bond dissociation enthalpy:

substituent,molecule,product,bond dissociation enthalpy (kcal/mol)
aminomethyl,NCc1ccc(O)cc1,NCc1c[c]c(O)cc1 + [H],112.9
methoxy,COc1ccc(O)cc1,COc1c[c]c(O)cc1 + [H],113.1
methylthio,CSc1ccc(O)cc1,CSc1c[c]c(O)cc1 + [H],113.1
H,Oc1ccccc1,Oc1[c]cccc1 + [H],113.2
mercapto,Oc1ccc(S)cc1,Oc1[c]cc(S)cc1 + [H],113.2
formyl,O=Cc1ccc(O)cc1,O=Cc1c[c]c(O)cc1 + [H],113.4
acetoxy,CC(=O)Oc1ccc(O)cc1,CC(=O)Oc1c[c]c(O)cc1 + [H],113.5
ethynyl,C#Cc1ccc(O)cc1,C#Cc1c[c]c(O)cc1 + [H],113.5
methoxycarbonyl,COC(=O)c1ccc(O)cc1,COC(=O)c1c[c]c(O)cc1 + [H],113.6
trifluoromethyl,Oc1ccc(C(F)(F)F)cc1,Oc1[c]cc(C(F)(F)F)cc1 + [H],113.9
cyano,N#Cc1ccc(O)cc1,N#Cc1c[c]c(O)cc1 + [H],114.0
phenyl,Oc1ccc(-c2ccccc2)cc1,Oc1[c]cc(-c2ccccc2)cc1 + [H],114.7

substituent,molecule,product,bond dissociation enthalpy (kcal/mol)
amino,NCC(CN)c1ccc([N+](=O)[O-])cc1,[NH2] + [CH2]C(CN)c1ccc([N+](=O)[O-])cc1,85.6
ethynyl,C#CCC(CN)c1ccc([N+](=O)[O-])cc1,C#CCC([CH2])c1ccc([N+](=O)[O-])cc1 + [NH2],86.4
aminomethyl,NCCC(CN)c1ccc([N+](=O)[O-])cc1,[CH2]C(CCN)c1ccc([N+](=O)[O-])cc1 + [NH2],86.4
H,CC(CN)c1ccc([N+](=O)[O-])cc1,[CH2]C(C)c1ccc([N+](=O)[O-])cc1 + [NH2],86.6
tert-butyl,CC(C)(C)CC(CN)c1ccc([N+](=O)[O-])cc1,[CH2]C(CC(C)(C)C)c1ccc([N+](=O)[O-])cc1 + [NH2],86.7
formyl,NCC(CC=O)c1ccc([N+](=O)[O-])cc1,[NH2] + [CH2]C(CC=O)c1ccc([N+](=O)[O-])cc1,86.9
cyano,N#CCC(CN)c1ccc([N+](=O)[O-])cc1,[CH2]C(CC#N)c1ccc([N+](=O)[O-])cc1 + [NH2],87.3

Deprotonation enthalpy:

substituent,molecule,product,deprotonation enthalpy (kcal/mol)
nitro,O=CCCC[N+](=O)[O-],O=CCC[CH-][N+](=O)[O-],349.6
formyl,O=CCCCC=O,O=C[CH-]CCC=O,356.8
acetyl,CC(=O)CCCC=O,CC(=O)[CH-]CCC=O,358.9
carboxy,O=CCCCC(=O)O,O=CCC[CH-]C(=O)O,361.6
methylsulfonyl,CS(=O)(=O)CCCC=O,CS(=O)(=O)[CH-]CCC=O,364.4
methoxycarbonyl,COC(=O)CCCC=O,COC(=O)[CH-]CCC=O,364.6
carbamoyl,NC(=O)CCCC=O,NC(=O)[CH-]CCC=O,367.0
cyano,N#CCCCC=O,N#C[CH-]CCC=O,369.1
methylsulfinyl,CS(=O)CCCC=O,CS(=O)[CH-]CCC=O,372.8